Calculated conformers of COC(=O)C/C=C\CC#N (isolated molecules, atoms numbered as in the SMILES, hydrogens last, machine-learned potential, ±0.1 kcal/mol)

| conformer | shape | ΔE (kcal/mol) |
| --- | --- | --- |
| 1 | C1-O2-C3-O4 1°; O2-C3-C5-C6 94°; C3-C5-C6-C7 79°; C6-C7-C8-C9 127° | 0.00 |
| 2 | C1-O2-C3-O4 -3°; O2-C3-C5-C6 172°; C3-C5-C6-C7 57°; C6-C7-C8-C9 36° | 0.02 |
| 3 | C1-O2-C3-O4 1°; O2-C3-C5-C6 -138°; C3-C5-C6-C7 -75°; C6-C7-C8-C9 -132° | 0.12 |
| 4 | C1-O2-C3-O4 0°; O2-C3-C5-C6 166°; C3-C5-C6-C7 -137°; C6-C7-C8-C9 -116° | 0.60 |